Relaxed molecules: computed positions (Å); atoms in the order of the SMILES, hydrogens last

# COC/C=N/OC(=O)CC1CC1

C4=N5 E: C3 and O6 on opposite sides

atom x y z
C1 -4.330 1.208 0.494
O2 -4.224 0.724 1.819
C3 -2.968 1.012 2.391
C4 -1.896 0.136 1.820
N5 -0.889 0.686 1.271
O6 -0.004 -0.321 0.822
C7 1.085 0.190 0.157
O8 1.265 1.347 -0.070
C9 1.997 -0.955 -0.209
C10 3.120 -0.523 -1.106
C11 2.894 -0.493 -2.586
C12 3.780 -1.549 -1.980
H13 -4.190 2.291 0.464
H14 -5.330 0.963 0.149
H15 -3.596 0.744 -0.168
H16 -2.690 2.060 2.247
H17 -3.068 0.815 3.458
H18 -2.005 -0.944 1.872
H19 2.371 -1.384 0.725
H20 1.397 -1.735 -0.683
H21 3.751 0.255 -0.704
H22 1.924 -0.799 -2.948
H23 3.361 0.298 -3.152
H24 4.844 -1.471 -2.140
H25 3.401 -2.560 -1.940

# CC[C@@H](Cc1ccccc1)C(=O)O

C3 [C@@H]: H19, C4, C11 clockwise seen from C2

atom x y z
C1 1.066 2.826 0.630
C2 0.482 1.729 -0.248
C3 1.263 0.427 -0.161
C4 0.577 -0.723 -0.930
C5 -0.731 -1.121 -0.302
C6 -1.949 -0.754 -0.869
C7 -3.151 -1.101 -0.260
C8 -3.149 -1.821 0.929
C9 -1.937 -2.196 1.502
C10 -0.739 -1.848 0.890
C11 2.649 0.586 -0.735
O12 2.960 1.324 -1.633
O13 3.534 -0.252 -0.152
H14 0.483 3.742 0.549
H15 1.070 2.525 1.679
H16 2.089 3.060 0.338
H17 -0.548 1.529 0.047
H18 0.467 2.054 -1.290
H19 1.371 0.121 0.882
H20 1.247 -1.584 -0.953
H21 0.416 -0.403 -1.960
H22 -1.955 -0.192 -1.794
H23 -4.088 -0.809 -0.714
H24 -4.081 -2.091 1.402
H25 -1.926 -2.761 2.423
H26 0.201 -2.146 1.339
H27 4.374 -0.120 -0.612

# CC(C)CO[SiH3]

atom x y z
C1 1.258 0.898 1.070
C2 1.030 0.067 -0.183
C3 1.940 -1.154 -0.212
C4 -0.416 -0.380 -0.282
O5 -1.270 0.754 -0.358
Si6 -2.893 0.585 -0.461
H7 0.590 1.756 1.098
H8 2.286 1.258 1.113
H9 1.078 0.295 1.962
H10 1.235 0.686 -1.061
H11 2.986 -0.857 -0.152
H12 1.733 -1.807 0.638
H13 1.805 -1.735 -1.124
H14 -0.673 -0.980 0.600
H15 -0.553 -1.007 -1.169
H16 -3.265 -0.179 -1.671
H17 -3.421 -0.140 0.714
H18 -3.453 1.942 -0.520

# C=CC(C=C)N/C=C\c1ccc(OC)cc1

C7=C8 Z: N6 and C9 on the same side

atom x y z
C1 3.366 -1.214 2.154
C2 2.399 -1.918 1.569
C3 2.170 -1.944 0.086
C4 2.257 -3.353 -0.428
C5 3.174 -3.768 -1.299
N6 0.832 -1.403 -0.170
C7 0.454 -1.260 -1.501
C8 -0.409 -0.360 -2.007
C9 -1.121 0.688 -1.275
C10 -1.428 1.896 -1.925
C11 -2.097 2.917 -1.281
C12 -2.494 2.764 0.050
O13 -3.143 3.826 0.600
C14 -3.574 3.685 1.938
C15 -2.226 1.573 0.712
C16 -1.548 0.550 0.046
H17 4.052 -0.614 1.572
H18 3.499 -1.224 3.226
H19 1.714 -2.513 2.162
H20 2.950 -1.345 -0.401
H21 1.517 -4.042 -0.034
H22 3.217 -4.796 -1.626
H23 3.909 -3.084 -1.705
H24 0.654 -0.576 0.382
H25 0.910 -1.983 -2.165
H26 -0.568 -0.399 -3.077
H27 -1.125 2.027 -2.956
H28 -2.325 3.844 -1.786
H29 -4.060 4.620 2.197
H30 -4.285 2.863 2.039
H31 -2.729 3.516 2.609
H32 -2.543 1.416 1.731
H33 -1.398 -0.389 0.562